## Computed bonds broken and formed (isolated molecules, 298.15 K, bond dissociation enthalpies in kJ/mol, ±2 kJ/mol)

OCN1CCOC(C2CC2)C1 + C → CCO + C1COC(C2CC2)CN1
Broken: C-N in OCN1CCOC(C2CC2)C1 335.1, C-H in C 438.0
Formed: C-C in CCO 363.9, N-H in C1COC(C2CC2)CN1 395.4
ΔH = 773.1 - 759.3 = 13.8 kJ/mol

OCN1CCOC(Cl)C1 + Cl → OCCl + ClC1CNCCO1
Broken: C-N in OCN1CCOC(Cl)C1 346.6, Cl-H in Cl 431.1
Formed: C-Cl in OCCl 348.1, N-H in ClC1CNCCO1 405.7
ΔH = 777.7 - 753.8 = 23.9 kJ/mol

OCN1CCOC(O)C1 + Cl → OCN1CCOC(Cl)C1 + O
Broken: C-O in OCN1CCOC(O)C1 419.0, Cl-H in Cl 431.1
Formed: C-Cl in OCN1CCOC(Cl)C1 353.5, O-H in O 496.4
ΔH = 850.1 - 849.9 = 0.2 kJ/mol

OCN1CCOCC1 + Br → OCBr + C1COCCN1
Broken: C-N in OCN1CCOCC1 343.2, Br-H in Br 364.7
Formed: C-Br in OCBr 287.5, N-H in C1COCCN1 392.9
ΔH = 707.9 - 680.4 = 27.5 kJ/mol